Calculated positions (Å), relaxed molecules. Atoms in the order of the SMILES, hydrogens last

CO/C(CC(=O)O)=N/CN:

C1: at (-0.55, -1.08, -2.58)
O2: at (-1.22, -0.71, -1.37)
C3: at (-0.54, 0.09, -0.54)
C4: at (-1.36, 0.34, 0.70)
C5: at (-1.33, -0.86, 1.66)
O6: at (-2.32, -1.47, 1.94)
O7: at (-0.13, -1.16, 2.16)
N8: at (0.61, 0.51, -0.85)
C9: at (1.32, 1.34, 0.10)
N10: at (1.85, 0.50, 1.18)
H11: at (-1.25, -1.71, -3.11)
H12: at (-0.31, -0.19, -3.16)
H13: at (0.36, -1.62, -2.35)
H14: at (-2.39, 0.49, 0.42)
H15: at (-0.98, 1.21, 1.23)
H16: at (0.57, -0.54, 1.84)
H17: at (0.68, 2.10, 0.56)
H18: at (2.11, 1.86, -0.45)
H19: at (2.52, -0.16, 0.78)
H20: at (2.36, 1.06, 1.85)

Bonds of each atom but hydrogen, with their lengths:
C1: O2 1.43, H11 1.08, H12 1.09, H13 1.08
O2: C1 1.43, C3 1.34
C3: O2 1.34, C4 1.51, N8 1.26
C4: C3 1.51, C5 1.54, H14 1.08, H15 1.09
C5: C4 1.54, O6 1.20, O7 1.33
O6: C5 1.20
O7: C5 1.33, H16 0.99
N8: C3 1.26, C9 1.45
C9: N8 1.45, N10 1.47, H17 1.09, H18 1.09
N10: C9 1.47, H19 1.02, H20 1.01

Double bonds: C3=N8, C5=O6

C3=N8 E: O2 and C9 on opposite sides

C#CCCC(=O)N(C)Cc1ccncc1:

C1: at (-2.58, -3.96, -3.17)
C2: at (-2.38, -3.35, -2.14)
C3: at (-2.11, -2.60, -0.92)
C4: at (-0.72, -1.98, -0.96)
C5: at (-0.44, -1.19, 0.31)
O6: at (-1.29, -1.08, 1.18)
N7: at (0.79, -0.62, 0.43)
C8: at (1.76, -0.53, -0.64)
C9: at (1.06, 0.20, 1.61)
C10: at (0.82, 1.66, 1.34)
C11: at (-0.48, 2.15, 1.18)
C12: at (-0.66, 3.49, 0.90)
N13: at (0.34, 4.37, 0.78)
C14: at (1.58, 3.90, 0.93)
C15: at (1.86, 2.56, 1.21)
H16: at (-2.77, -4.50, -4.06)
H17: at (-2.20, -3.25, -0.05)
H18: at (-2.86, -1.81, -0.79)
H19: at (-0.63, -1.32, -1.83)
H20: at (0.03, -2.76, -1.08)
H21: at (1.59, -1.29, -1.39)
H22: at (2.76, -0.67, -0.23)
H23: at (1.72, 0.45, -1.12)
H24: at (2.10, 0.04, 1.90)
H25: at (0.41, -0.16, 2.40)
H26: at (-1.33, 1.48, 1.28)
H27: at (-1.66, 3.90, 0.78)
H28: at (2.38, 4.62, 0.83)
H29: at (2.89, 2.24, 1.33)

Bonds of each atom but hydrogen, with their lengths:
C1: C2 1.21, H16 1.06
C2: C1 1.21, C3 1.46
C3: C2 1.46, C4 1.52, H17 1.09, H18 1.10
C4: C3 1.52, C5 1.52, H19 1.10, H20 1.09
C5: C4 1.52, O6 1.22, N7 1.36
O6: C5 1.22
N7: C5 1.36, C8 1.45, C9 1.46
C8: N7 1.45, H21 1.08, H22 1.09, H23 1.09
C9: N7 1.46, C10 1.50, H24 1.09, H25 1.08
C10: C9 1.50, C11 1.40, C15 1.38
C11: C10 1.40, C12 1.38, H26 1.09
C12: C11 1.38, N13 1.34, H27 1.09
N13: C12 1.34, C14 1.33
C14: N13 1.33, C15 1.40, H28 1.08
C15: C10 1.38, C14 1.40, H29 1.09

Double bond: C5=O6
Triple bond: C1#C2
Aromatic bonds: C10:C11, C10:C15, C11:C12, C12:N13, N13:C14, C14:C15

O=C1[C@@H](S)CC[C@@H]1c1ccc(F)cc1:

O1: at (-0.52, -1.19, -2.01)
C2: at (-1.07, -0.73, -1.05)
C3: at (-2.54, -0.31, -1.01)
S4: at (-3.63, -1.46, -1.87)
C5: at (-2.84, -0.15, 0.48)
C6: at (-1.51, 0.37, 1.04)
C7: at (-0.46, -0.49, 0.33)
C8: at (0.97, -0.01, 0.31)
C9: at (1.95, -0.78, -0.31)
C10: at (3.27, -0.37, -0.34)
C11: at (3.61, 0.82, 0.27)
F12: at (4.89, 1.22, 0.25)
C13: at (2.67, 1.61, 0.91)
C14: at (1.35, 1.19, 0.92)
H15: at (-2.59, 0.67, -1.49)
H16: at (-2.78, -1.68, -2.88)
H17: at (-3.07, -1.13, 0.91)
H18: at (-3.67, 0.52, 0.67)
H19: at (-1.39, 1.42, 0.76)
H20: at (-1.45, 0.30, 2.12)
H21: at (-0.48, -1.48, 0.79)
H22: at (1.67, -1.71, -0.79)
H23: at (4.04, -0.96, -0.82)
H24: at (2.98, 2.53, 1.38)
H25: at (0.61, 1.80, 1.43)

Bonds of each atom but hydrogen, with their lengths:
O1: C2 1.20
C2: O1 1.20, C3 1.53, C7 1.53
C3: C2 1.53, S4 1.80, C5 1.53, H15 1.09
S4: C3 1.80, H16 1.34
C5: C3 1.53, C6 1.53, H17 1.09, H18 1.08
C6: C5 1.53, C7 1.53, H19 1.09, H20 1.08
C7: C2 1.53, C6 1.53, C8 1.51, H21 1.09
C8: C7 1.51, C9 1.39, C14 1.40
C9: C8 1.39, C10 1.38, H22 1.08
C10: C9 1.38, C11 1.38, H23 1.08
C11: C10 1.38, F12 1.34, C13 1.38
F12: C11 1.34
C13: C11 1.38, C14 1.39, H24 1.08
C14: C8 1.40, C13 1.39, H25 1.09

Double bond: O1=C2
Aromatic bonds: C8:C9, C8:C14, C9:C10, C10:C11, C11:C13, C13:C14

C3 [C@@H]: H15, S4, C5 clockwise seen from C2